Reaction enthalpies from bond strengths, calculated (isolated molecules, 298.15 K, bond dissociation enthalpies in kcal/mol, ±0.5 kcal/mol)

C=C(C)C=NOC(C)=O + O (water) → C=C(O)C=NOC(C)=O + C (methane); broken C-C in C=C(C)C=NOC(C)=O 95.5, O-H in O (water) 118.6; formed C-O in C=C(O)C=NOC(C)=O 105.5, C-H in C (methane) 104.7; ΔH 214.1 - 210.2 = 3.9 kcal/mol

CC=CCNC(C)=O + ClCl (chlorine) → Cl (hydrogen chloride) + CC=CC(Cl)NC(C)=O; broken H-C in CC=CCNC(C)=O 79.8, Cl-Cl in ClCl (chlorine) 57.8; formed H-Cl in Cl (hydrogen chloride) 103.0, C-Cl in CC=CC(Cl)NC(C)=O 65.4; ΔH 137.6 - 168.4 = -30.8 kcal/mol

CC1CC1C=CCc1ccccc1 + OO (hydrogen peroxide) → OCC1CC1C=CCc1ccccc1 + O (water); broken C-H in CC1CC1C=CCc1ccccc1 98.3, O-O in OO (hydrogen peroxide) 50.1; formed C-O in OCC1CC1C=CCc1ccccc1 93.3, H-O in O (water) 118.6; ΔH 148.4 - 211.9 = -63.5 kcal/mol